## Computed enthalpies of homolysis (gas phase, 298.15 K, ±0.4 kcal/mol)

### CC#CCC(N)=S

bond	radicals formed	enthalpy of homolysis (kcal/mol)
C-C	[CH2]C#CC + N[C]=S	74.4
C-H	CC#C[CH]C(N)=S + [H]	81.1
C-H	[CH2]C#CCC(N)=S + [H]	91.4
N-H	CC#CCC([NH])=S + [H]	97.2
C-N	CC#CC[C]=S + [NH2]	102.1
C-C	[C]#CC + [CH2]C(N)=S	115.6
C-C	[CH3] + [C]#CCC(N)=S	126.2

### C#CCC(=O)CC

bond	radicals formed	enthalpy of homolysis (kcal/mol)
C-C	C#C[CH2] + CC[C]=O	71.6
C-C	C#CCC([CH2])=O + [CH3]	84.2
C-H	C#C[CH]C(=O)CC + [H]	84.9
C-C	C#CC[C]=O + [CH2]C	85.2
C-H	C#CCC(=O)[CH]C + [H]	90.8
C-H	C#CCC(=O)C[CH2] + [H]	101.7
C-C	[C]#C + [CH2]C(=O)CC	118.3
C-H	[C]#CCC(=O)CC + [H]	133.6

### CCCC=N

bond	radicals formed	enthalpy of homolysis (kcal/mol)
C-C	[CH2]C + [CH2]C=N	78.5
C-H	CC[CH]C=N + [H]	88.2
C-C	[CH2]CC + [CH]=N	89.1
N-H	CCCC=[N] + [H]	89.7
C-C	[CH3] + [CH2]CC=N	90.0
C-H	CCC[C]=N + [H]	95.4
C-H	C[CH]CC=N + [H]	99.0
C-H	[CH2]CCC=N + [H]	101.3

### Cc1ccncc1CO

bond	radicals formed	enthalpy of homolysis (kcal/mol)
C-O	[CH2]c1cnccc1C + [OH]	81.4
C-H	Cc1ccncc1[CH]O + [H]	83.9
C-H	[CH2]c1ccncc1CO + [H]	90.9
C-C	Cc1[c]cncc1 + [CH2]O	99.8
C-C	[CH3] + OCc1[c]ccnc1	104.3
O-H	Cc1ccncc1C[O] + [H]	106.0
C-H	Cc1ccn[c]c1CO + [H]	107.1
C-H	Cc1c[c]ncc1CO + [H]	107.3
C-H	Cc1[c]cncc1CO + [H]	113.1